## Conformers of CP(C)[C@@H]1S[C@@](C)([N+](=O)[O-])O[C@@]1(C(F)(F)F)S(N)(=O)=O, computed (isolated molecules, atoms numbered as in the SMILES, hydrogens last, ±0.1 kcal/mol)

conformer: shape | ΔE (kcal/mol)
1: C1-P2-C4-S5 -165°; S5-C6-N8-O9 127°; O11-C12-C13-F14 179°; O11-C12-S17-N18 -23°; C12-S17-N18-H31 62°; hydrogen bond N18-H···O9 2.24 Å | 0.00
2: C1-P2-C4-S5 42°; S5-C6-N8-O9 140°; O11-C12-C13-F14 64°; O11-C12-S17-N18 -44°; C12-S17-N18-H31 -70°; hydrogen bond N18-H···O9 2.04 Å | 1.59